# Conformers of O=C(Nc1cccnc1)c1ccc2nncnc2n1, computed (isolated molecules, atoms numbered as in the SMILES, hydrogens last, ±0.1 kcal/mol)

conformer  shape                                                                                relative energy (kcal/mol)
1          O1-C2-N3-C4 1°; C2-N3-C4-C5 -1°; O1-C2-C10-C11 0°; hydrogen bond N3-H···N19 2.11 Å   0.00
2          O1-C2-N3-C4 0°; C2-N3-C4-C5 180°; O1-C2-C10-C11 0°; hydrogen bond N3-H···N19 2.11 Å  1.06